# Bond lengths and angles, computed (gas phase, atoms numbered as in the SMILES, hydrogens last)

## COC(CC1CC1)(OC)N(C)C

| bond | length (Å) |
| --- | --- |
| C1-O2 | 1.414 |
| O2-C3 | 1.406 |
| C3-C4 | 1.535 |
| C4-C5 | 1.504 |
| C5-C6 | 1.500 |
| C6-C7 | 1.504 |
| C3-O8 | 1.408 |
| O8-C9 | 1.421 |
| C3-N10 | 1.448 |
| N10-C11 | 1.452 |
| N10-C12 | 1.448 |
| C7-C5 | 1.504 |

| angle | value (degrees) |
| --- | --- |
| C1-O2-C3 | 115.7 |
| O2-C3-C4 | 112.6 |
| O2-C3-O8 | 111.1 |
| O2-C3-N10 | 104.7 |
| C4-C3-O8 | 103.4 |
| C4-C3-N10 | 116.2 |
| O8-C3-N10 | 108.9 |
| C3-C4-C5 | 115.3 |
| C4-C5-C6 | 121.1 |
| C4-C5-C7 | 119.4 |
| C6-C5-C7 | 60.1 |
| C5-C6-C7 | 60.1 |
| C6-C7-C5 | 59.8 |
| C3-O8-C9 | 114.7 |

## COC(=O)NC(=O)c1cccc(/C=N/O)n1

| bond | length (Å) |
| --- | --- |
| C1-O2 | 1.433 |
| O2-C3 | 1.326 |
| C3=O4 | 1.205 |
| C3-N5 | 1.387 |
| N5-C6 | 1.378 |
| C6=O7 | 1.208 |
| C6-C8 | 1.508 |
| C8:C9 | 1.387 |
| C9:C10 | 1.390 |
| C10:C11 | 1.384 |
| C11:C12 | 1.398 |
| C12-C13 | 1.467 |
| C13=N14 | 1.276 |
| N14-O15 | 1.390 |
| C12:N16 | 1.336 |
| N16:C8 | 1.336 |

| angle | value (degrees) |
| --- | --- |
| C1-O2-C3 | 113.7 |
| O2-C3-O4 | 125.7 |
| O2-C3-N5 | 112.9 |
| O4-C3-N5 | 121.5 |
| C3-N5-C6 | 130.3 |
| N5-C6-O7 | 126.6 |
| N5-C6-C8 | 112.0 |
| O7-C6-C8 | 121.4 |
| C6-C8-C9 | 118.6 |
| C6-C8-N16 | 117.7 |
| C9-C8-N16 | 123.7 |
| C8-C9-C10 | 117.9 |
| C9-C10-C11 | 119.2 |
| C10-C11-C12 | 118.7 |

## COC(C)(OC)[C@H]1CO1

| bond | length (Å) |
| --- | --- |
| C1-O2 | 1.417 |
| O2-C3 | 1.403 |
| C3-C4 | 1.515 |
| C3-O5 | 1.412 |
| O5-C6 | 1.419 |
| C3-C7 | 1.517 |
| C7-C8 | 1.460 |
| C8-O9 | 1.432 |
| O9-C7 | 1.422 |

| angle | value (degrees) |
| --- | --- |
| C1-O2-C3 | 115.1 |
| O2-C3-C4 | 113.4 |
| O2-C3-O5 | 111.4 |
| O2-C3-C7 | 106.8 |
| C4-C3-O5 | 105.9 |
| C4-C3-C7 | 109.6 |
| O5-C3-C7 | 109.8 |
| C3-O5-C6 | 114.5 |
| C3-C7-C8 | 123.5 |
| C3-C7-O9 | 116.4 |
| C8-C7-O9 | 59.6 |
| C7-C8-O9 | 58.9 |
| C8-O9-C7 | 61.5 |

## C=C[C@H](OC=N)Oc1ccccc1

| bond | length (Å) |
| --- | --- |
| C1=C2 | 1.330 |
| C2-C3 | 1.489 |
| C3-O4 | 1.442 |
| O4-C5 | 1.339 |
| C5=N6 | 1.267 |
| C3-O7 | 1.390 |
| O7-C8 | 1.373 |
| C8:C9 | 1.393 |
| C9:C10 | 1.386 |
| C10:C11 | 1.393 |
| C11:C12 | 1.387 |
| C12:C13 | 1.394 |
| C13:C8 | 1.391 |

| angle | value (degrees) |
| --- | --- |
| C1-C2-C3 | 121.9 |
| C2-C3-O4 | 109.4 |
| C2-C3-O7 | 108.2 |
| O4-C3-O7 | 106.4 |
| C3-O4-C5 | 117.0 |
| O4-C5-N6 | 123.9 |
| C3-O7-C8 | 117.8 |
| O7-C8-C9 | 115.0 |
| O7-C8-C13 | 124.5 |
| C9-C8-C13 | 120.5 |
| C8-C9-C10 | 119.8 |
| C9-C10-C11 | 120.4 |
| C10-C11-C12 | 119.3 |
| C11-C12-C13 | 121.0 |

## C=C[C@H](C)O/C=C\C

| bond | length (Å) |
| --- | --- |
| C1=C2 | 1.331 |
| C2-C3 | 1.498 |
| C3-C4 | 1.513 |
| C3-O5 | 1.431 |
| O5-C6 | 1.365 |
| C6=C7 | 1.332 |
| C7-C8 | 1.495 |

| angle | value (degrees) |
| --- | --- |
| C1-C2-C3 | 123.8 |
| C2-C3-C4 | 111.9 |
| C2-C3-O5 | 110.8 |
| C4-C3-O5 | 105.9 |
| C3-O5-C6 | 114.7 |
| O5-C6-C7 | 122.0 |
| C6-C7-C8 | 124.7 |

## CSC1=C[C@H]1CN

| bond | length (Å) |
| --- | --- |
| C1-S2 | 1.803 |
| S2-C3 | 1.704 |
| C3=C4 | 1.304 |
| C4-C5 | 1.506 |
| C5-C6 | 1.524 |
| C6-N7 | 1.454 |
| C5-C3 | 1.498 |

| angle | value (degrees) |
| --- | --- |
| C1-S2-C3 | 99.2 |
| S2-C3-C4 | 151.7 |
| S2-C3-C5 | 143.7 |
| C4-C3-C5 | 64.6 |
| C3-C4-C5 | 63.9 |
| C4-C5-C6 | 121.9 |
| C4-C5-C3 | 51.5 |
| C6-C5-C3 | 121.2 |
| C5-C6-N7 | 116.3 |